# Calculated proton affinities (isolated molecules, 298.15 K, from a machine-learned potential, ±0.5 kcal/mol)

## CSC(C)=N

ion formed: atom; proton affinity (kcal/mol)
- C[SH+]C(C)=N: S; 192.6

## CSCC(=N)c1ccccc1

- CSCC(=[NH2+])c1ccccc1: N; 230.8